Deprotonation enthalpies of COc1ccc(-c2c[nH]c3ccccc23)cc1, calculated (isolated molecules, 298.15 K, ±0.03 eV)

ion formed: atom, deprotonation enthalpy (eV)
COc1ccc(-c2c[n-]c3ccccc23)cc1: N, 14.926